Proton affinities, calculated (gas phase, 298.15 K, ±2 kJ/mol):

**CSC(C)(C)CS**

ion formed: atom, proton affinity (kJ/mol)
C[SH+]C(C)(C)CS: S, 864

**CSC(C)(C)CS(C)(=O)=O**

C[SH+]C(C)(C)CS(C)(=O)=O: S, 874
CSC(C)(C)CS(C)(=O)=[OH+]: O, 861

**CSC(C)(C)C[N+](=O)[O-]**

C[SH+]C(C)(C)C[N+](=O)[O-]: S, 838